**Conformers, calculated (gas phase, atoms numbered as in the SMILES, hydrogens last, ±0.1 kcal/mol)**

**C=CCC(=O)N([C@H](O)c1nnns1)C(C)(C)C**

conformer: shape | ΔE (kcal/mol)
1: C1-C2-C3-C4 -133°; C2-C3-C4-O5 -59°; C3-C4-N6-C7 178°; C4-N6-C7-O8 60°; N6-C7-O8-H24 -57°; hydrogen bond O8-H···O5 1.88 Å | 0.00
2: C1-C2-C3-C4 -134°; C2-C3-C4-O5 -62°; C3-C4-N6-C7 180°; C4-N6-C7-O8 56°; N6-C7-O8-H24 -58°; hydrogen bond O8-H···O5 1.88 Å | 0.41
3: C1-C2-C3-C4 -8°; C2-C3-C4-O5 -79°; C3-C4-N6-C7 -173°; C4-N6-C7-O8 56°; N6-C7-O8-H24 -59°; hydrogen bond O8-H···O5 1.86 Å | 0.82
4: C1-C2-C3-C4 -138°; C2-C3-C4-O5 -58°; C3-C4-N6-C7 -20°; C4-N6-C7-O8 79°; N6-C7-O8-H24 -152°; hydrogen bond O8-H···N10 2.19 Å | 2.16

**FCC(=S)Oc1ccccc1**

1: F1-C2-C3-S4 -159°; C2-C3-O5-C6 179°; C3-O5-C6-C7 -94° | 0.00
2: F1-C2-C3-S4 -1°; C2-C3-O5-C6 0°; C3-O5-C6-C7 -92° | 5.19

**CC(=O)[C@H]1CCN(C(C)C)C(=O)C1**

1: C1-C2-C4-C5 -164°; C6-N7-C8-C9 -82° | 0.00
2: C1-C2-C4-C5 176°; C6-N7-C8-C9 -74° | 0.11
3: C1-C2-C4-C5 82°; C6-N7-C8-C9 71° | 0.62
4: C1-C2-C4-C5 -162°; C6-N7-C8-C9 -125° | 0.86
5: C1-C2-C4-C5 166°; C6-N7-C8-C9 -104° | 1.07

**CN(c1cc2ccccc2o1)c1cccc2cn[nH]c12**

1: C1-N2-C3-C4 -139°; C1-N2-C12-C13 18° | 0.00
2: C1-N2-C3-C4 -7°; C1-N2-C12-C13 -32° | 1.40
3: C1-N2-C3-C4 -1°; C1-N2-C12-C13 -103° | 1.53

**CC[C@H](C)OC(=O)CC(F)F**

1: C1-C2-C3-C4 -178°; C2-C3-O5-C6 -154°; C3-O5-C6-O7 0°; O5-C6-C8-C9 152°; C6-C8-C9-F10 173° | 0.00
2: C1-C2-C3-C4 -178°; C2-C3-O5-C6 -155°; C3-O5-C6-O7 1°; O5-C6-C8-C9 -150°; C6-C8-C9-F10 -172° | 0.02
3: C1-C2-C3-C4 -177°; C2-C3-O5-C6 -152°; C3-O5-C6-O7 -1°; O5-C6-C8-C9 -32°; C6-C8-C9-F10 -179° | 0.38
4: C1-C2-C3-C4 -66°; C2-C3-O5-C6 -83°; C3-O5-C6-O7 0°; O5-C6-C8-C9 -152°; C6-C8-C9-F10 70° | 0.51
5: C1-C2-C3-C4 -65°; C2-C3-O5-C6 -154°; C3-O5-C6-O7 0°; O5-C6-C8-C9 153°; C6-C8-C9-F10 172° | 0.57

**CO[C@H]1C=C1C(F)(F)F**

1: C1-O2-C3-C4 -150°; C4-C5-C6-F7 -121° | 0.00
2: C1-O2-C3-C4 96°; C4-C5-C6-F7 -125° | 0.71